Tautomers, calculated (isolated molecules, 298.15 K, machine-learned potential, ±0.02 eV):

| tautomer A | tautomer B | ΔH (A to B) (eV) | ΔG (A to B) (eV) |
| --- | --- | --- | --- |
| CC(=O)OCOC(=O)CCN | C=C(O)OCOC(=O)CCN | 1.116 | 1.141 |
| CC(=O)OCOC(=O)CCN | CC(=O)OCOC(O)=CCN | 1.031 | 1.020 |
| CC(=O)OCOC(=O)CCN | C=C(O)OCOC(O)=CCN | 1.960 | 2.006 |
| CC(=O)OCOC(=O)CCO | CC(=O)OCOC(O)=CCO | 1.085 | 1.086 |
| CC(=O)OCOC(=O)CCO | C=C(O)OCOC(=O)CCO | 1.151 | 1.173 |
| CC(=O)OCOC(=O)CCO | C=C(O)OCOC(O)=CCO | 2.170 | 2.196 |
| CC(=O)OCOC(=O)CCl | CC(=O)OCOC(O)=CCl | 0.961 | 1.011 |
| CC(=O)OCOC(=O)CCl | C=C(O)OCOC(=O)CCl | 1.100 | 1.130 |
| CC(=O)OCOC(=O)CCl | C=C(O)OCOC(O)=CCl | 2.045 | 2.099 |
| CC(=O)OCOC(=O)CF | C=C(O)OCOC(=O)CF | 1.102 | 1.134 |
| CC(=O)OCOC(=O)CF | C=C(O)OCOC(O)=CF | 2.252 | 2.281 |
| CC(=O)OCOC(=O)CF | CC(=O)OCOC(O)=CF | 1.083 | 1.098 |
| CC(=O)OCOC(=O)CO | C=C(O)OCOC(O)C=O | 1.769 | 1.811 |
| CC(=O)OCOC(=O)CO | CC(=O)OCOC(O)C=O | 0.692 | 0.705 |
| CC(=O)OCOC(=O)CO | CC(=O)OCOC(O)=CO | 1.080 | 1.122 |
| CC(=O)OCOC(=O)CO | C=C(O)OCOC(O)=CO | 2.289 | 2.345 |
| CC(=O)OCOC(=O)CON=O | C=C(O)OCOC(=O)CON=O | 1.102 | 1.131 |
| CC(=O)OCOC(=O)CON=O | CC(=O)OCOC(O)=CON=O | 1.065 | 1.091 |
| CC(=O)OCOC(=O)CON=O | C=C(O)OCOC(O)=CON=O | 2.208 | 2.237 |
| CC(=O)OCOC(=O)CO[N+](=O)[O-] | CC(=O)OCOC(O)=CO[N+](=O)[O-] | 1.008 | 1.002 |
| CC(=O)OCOC(=O)CO[N+](=O)[O-] | C=C(O)OCOC(O)=CO[N+](=O)[O-] | 2.217 | 2.196 |
| CC(=O)OCOC(=O)CO[N+](=O)[O-] | C=C(O)OCOC(=O)CO[N+](=O)[O-] | 1.130 | 1.141 |
| CC(=O)OCOC(=O)CS | C=C(O)OCOC(O)C=S | 2.177 | 2.270 |
| CC(=O)OCOC(=O)CS | C=C(O)OCOC(=O)CS | 1.095 | 1.166 |
| CC(=O)OCOC(=O)CS | CC(=O)OCOC(O)=CS | 0.895 | 0.922 |
| CC(=O)OCOC(=O)CS | C=C(O)OCOC(O)=CS | 1.940 | 2.001 |
| CC(=O)OCOC(=O)CS(C)(=O)=O | C=C(O)OCOC(O)=CS(C)(=O)=O | 1.895 | 1.896 |
| CC(=O)OCOC(=O)CS(C)(=O)=O | C=C(O)OCOC(=O)CS(C)(=O)=O | 1.115 | 1.136 |
| CC(=O)OCOC(=O)CS(C)(=O)=O | CC(=O)OCOC(O)=CS(C)(=O)=O | 0.712 | 0.699 |
| CC(=O)OCOC(=O)CS(C)=O | CC(=O)OCOC(O)=CS(C)=O | 0.689 | 0.670 |
| CC(=O)OCOC(=O)CS(C)=O | C=C(O)OCOC(=O)CS(C)=O | 1.030 | 1.069 |
| CC(=O)OCOC(=O)CS(C)=O | C=C(O)OCOC(O)=CS(C)=O | 1.874 | 1.883 |
| CC(C)(C)CC(=O)OCB(O)O | CC(C)(C)C=C(O)OCB(O)O | 1.162 | 1.153 |
| CC(C)(C)CC(=O)OCC(F)(F)F | CC(C)(C)C=C(O)OCC(F)(F)F | 1.261 | 1.257 |